## Computed heats of reaction (isolated molecules, 298.15 K, ±3 kJ/mol)

reaction: type; reaction enthalpy (kJ/mol)
CSc1ccc(-c2ccccc2)nn1 + O[N+](=O)[O-] ⇌ CSc1nnc(-c2ccccc2)cc1[N+](=O)[O-] + O: nitration of the aromatic ring with nitric acid; -102
CSc1ccc(Br)nn1 + ClCl ⇌ ClCSc1ccc(Br)nn1 + Cl: chlorination of a saturated carbon; -104